**Calculated bond dissociation enthalpy by substituent (gas phase, 298.15 K, ±3 kJ/mol)**

substituent: molecule, product, bond dissociation enthalpy (kJ/mol)
- benzyl: NC(=O)COC(=O)C(O)Cc1ccccc1, [CH2]C(N)=O + [O]C(=O)C(O)Cc1ccccc1, 369
- ethyl: CCC(O)C(=O)OCC(N)=O, CCC(O)C([O])=O + [CH2]C(N)=O, 364
- methylthio: CSC(O)C(=O)OCC(N)=O, CSC(O)C([O])=O + [CH2]C(N)=O, 352
- isopropyl: CC(C)C(O)C(=O)OCC(N)=O, CC(C)C(O)C([O])=O + [CH2]C(N)=O, 364
- carboxy: NC(=O)COC(=O)C(O)C(=O)O, [CH2]C(N)=O + [O]C(=O)C(O)C(=O)O, 380
- acetoxy: CC(=O)OC(O)C(=O)OCC(N)=O, CC(=O)OC(O)C([O])=O + [CH2]C(N)=O, 370
- cyano: N#CC(O)C(=O)OCC(N)=O, N#CC(O)C([O])=O + [CH2]C(N)=O, 381
- trifluoromethyl: NC(=O)COC(=O)C(O)C(F)(F)F, [CH2]C(N)=O + [O]C(=O)C(O)C(F)(F)F, 374
- methylsulfonyl: CS(=O)(=O)C(O)C(=O)OCC(N)=O, CS(=O)(=O)C(O)C([O])=O + [CH2]C(N)=O, 388
- acetyl: CC(=O)C(O)C(=O)OCC(N)=O, CC(=O)C(O)C([O])=O + [CH2]C(N)=O, 369
- vinyl: C=CC(O)C(=O)OCC(N)=O, C=CC(O)C([O])=O + [CH2]C(N)=O, 365
- aminomethyl: NCC(O)C(=O)OCC(N)=O, NCC(O)C([O])=O + [CH2]C(N)=O, 375
- methoxycarbonyl: COC(=O)C(O)C(=O)OCC(N)=O, COC(=O)C(O)C([O])=O + [CH2]C(N)=O, 367
- hydroxymethyl: NC(=O)COC(=O)C(O)CO, [CH2]C(N)=O + [O]C(=O)C(O)CO, 381
- nitro: NC(=O)COC(=O)C(O)[N+](=O)[O-], [CH2]C(N)=O + [O]C(=O)C(O)[N+](=O)[O-], 380
- H: NC(=O)COC(=O)CO, [CH2]C(N)=O + [O]C(=O)CO, 366
- acetamido: CC(=O)NC(O)C(=O)OCC(N)=O, CC(=O)NC(O)C([O])=O + [CH2]C(N)=O, 373
- carbamoyl: NC(=O)COC(=O)C(O)C(N)=O, [CH2]C(N)=O + NC(=O)C(O)C([O])=O, 380
- formyl: NC(=O)COC(=O)C(O)C=O, [CH2]C(N)=O + [O]C(=O)C(O)C=O, 371
- methyl: CC(O)C(=O)OCC(N)=O, CC(O)C([O])=O + [CH2]C(N)=O, 363